Tautomers, computed (gas phase, 298.15 K, ±0.4 to 0.9 kcal/mol)

tautomer A: tautomer B | ΔH (A to B) (kcal/mol) | ΔG (A to B) (kcal/mol)
CC(C)(C)C1CCN(C(N)=O)C(=O)C1: CC(C)(C)C1CCN(C(=N)O)C(=O)C1 | 13.3 | 13.8
CC(C)(C)C1CCN(C(N)=O)C(=O)C1: CC(C)(C)C1C=C(O)N(C(N)=O)CC1 | 20.7 | 21.1
CC(C)(C)C1CCN(C(N)=O)C(=O)C1: CC(C)(C)C1C=C(O)N(C(=N)O)CC1 | 36.8 | 36.9
C#CCOC(=O)C(O)C(=O)O: C#CCOC(=O)C(=O)C(O)O | 19.5 | 18.6
C#CCOC(=O)C(O)C(=O)O: C#CCOC(O)C(=O)C(=O)O | 17.8 | 17.5
C#CCOC(=O)C(O)C(=O)O: C#CCOC(O)=C(O)C(=O)O | 13.1 | 12.4
CC(=O)NCOC=CN(C)C: CC(O)=NCOC=CN(C)C | 12.6 | 13.2
CC(=O)NCOC=CN(C)C: C=C(O)NCOC=CN(C)C | 26.5 | 27.6
C#CCC(=O)COC(C)=O: C#CC=C(O)COC(C)=O | 3.8 | 3.7
C#CCC(=O)COC(C)=O: C#CC=C(O)COC(=C)O | 29.7 | 30.1
C#CCC(=O)COC(C)=O: C#CCC(O)=COC(C)=O | 9.0 | 8.8
C#CCC(=O)COC(C)=O: C#CCC(=O)COC(=C)O | 26.7 | 27.3
CCCC(=O)OCC#N: CCC=C(O)OCC#N | 26.3 | 25.8
CCc1ccnc(C(N)=O)n1: C=CC1=CC=NC(C(N)=O)N1 | 26.5 | 26.7
CCc1ccnc(C(N)=O)n1: CCc1ccnc(C(=N)O)n1 | 10.7 | 11.3
CCS(=O)(=O)CC(=O)c1noc(C(=O)OC)c1SCN: CCS(=O)(=O)C=C(O)c1noc(C(=O)OC)c1SCN | 6.6 | 5.9
C=C(C)C(=O)CCC(=O)c1ccncc1: C=C(C)C(=O)C=CC(O)=C1C=CNC=C1 | 21.5 | 21.7
C=C(C)C(=O)CCC(=O)c1ccncc1: CC(C)=C(O)C=CC(=O)c1ccncc1 | 8.5 | 8.0
C=C(C)C(=O)CCC(=O)c1ccncc1: C=C(C)C(=O)C=CC(=O)C1C=CNC=C1 | 31.7 | 30.8
C=C(C)C(=O)CCC(=O)c1ccncc1: C=C(C)C(=O)CC=C(O)c1ccncc1 | 7.5 | 8.0
CSCOC(=O)CN=[N+]=[N-]: CSCOC(O)=CN=[N+]=[N-] | 21.1 | 20.9
N#CCC(=O)C=CCN: N#CC=C(O)C=CCN | 2.2 | 2.7
COC(=O)CCc1ccccc1N: COC(O)=CCc1ccccc1N | 24.1 | 24.0
C#CCCC(=O)OC(C)CS(C)(=O)=O: C#CCC=C(O)OC(C)CS(C)(=O)=O | 26.2 | 26.2